**Geometry, calculated (gas phase, Å, at the energy minimum)**

C=C/C=C(/C(=O)C(C)C)[Si](C)(C)C, C11H20OSi

33
C=C/C=C(/C(=O)C(C)C)[Si](C)(C)C
C -3.7486 0.1818 1.4396
C -2.4593 0.4855 1.2405
C -1.6881 -0.0661 0.1397
C -0.3938 0.2015 -0.1421
C 0.1544 -0.3305 -1.4273
O 0.7544 0.4172 -2.1773
C 0.0066 -1.8108 -1.7319
C 0.9325 -2.5805 -0.7843
C 0.3221 -2.1128 -3.1863
Si 0.7447 1.3261 0.8697
C 2.4916 1.1625 0.2410
C 0.1735 3.0970 0.7280
C 0.7472 0.7594 2.6548
H -4.3076 0.6051 2.2607
H -4.2689 -0.4990 0.7786
H -1.9687 1.1764 1.9130
H -2.2568 -0.7158 -0.5226
H -1.0212 -2.1029 -1.5046
H 1.9719 -2.3066 -0.9716
H 0.8304 -3.6524 -0.9482
H 0.7022 -2.3704 0.2600
H 1.3481 -1.8314 -3.4167
H 0.1995 -3.1773 -3.3840
H -0.3292 -1.5554 -3.8571
H 2.8180 0.1207 0.2470
H 2.5888 1.5376 -0.7756
H 3.1670 1.7233 0.8899
H 0.2110 3.4161 -0.3142
H 0.8197 3.7577 1.3086
H -0.8495 3.2288 1.0816
H -0.2269 0.8081 3.1386
H 1.0982 -0.2719 2.7210
H 1.4368 1.3792 3.2315

Rotational constants (GHz): 0.768, 0.533, 0.397

C=C/C=C(\C(=O)C(C)C)[Si](C)(C)C, C11H20OSi

33
C=C/C=C(\C(=O)C(C)C)[Si](C)(C)C
C -0.3963 -3.9605 0.3246
C 0.1231 -2.7364 0.1626
C -0.7031 -1.5760 -0.1391
C -0.2856 -0.3027 -0.3100
C 1.1408 0.0934 -0.1280
O 1.7097 0.7352 -0.9939
C 1.8291 -0.1783 1.2034
C 1.7241 1.1005 2.0387
C 3.2837 -0.5731 0.9913
Si -1.4438 1.0370 -0.9525
C -1.1272 2.6112 -0.0004
C -3.2051 0.4730 -0.6854
C -1.1228 1.3123 -2.7669
H -1.4629 -4.1262 0.2475
H 0.2283 -4.8160 0.5337
H 1.1957 -2.6040 0.2286
H -1.7559 -1.8005 -0.2882
H 1.2910 -0.9706 1.7243
H 2.2302 1.9198 1.5285
H 2.1967 0.9509 3.0088
H 0.6861 1.3880 2.2059
H 3.8052 0.2104 0.4450
H 3.7784 -0.7216 1.9507
H 3.3699 -1.4949 0.4155
H -1.7452 3.4224 -0.3885
H -0.0834 2.9155 -0.0897
H -1.3594 2.4932 1.0589
H -3.4062 0.2647 0.3662
H -3.8949 1.2549 -1.0086
H -3.4374 -0.4240 -1.2607
H -1.7701 2.0978 -3.1615
H -1.3080 0.4015 -3.3380
H -0.0845 1.6032 -2.9229

Rotational constants (GHz): 0.764, 0.544, 0.393

O=C(O)CCC(=S)OCc1ccc(Cl)cc1, C11H11ClO3S

27
O=C(O)CCC(=S)OCc1ccc(Cl)cc1
O 0.3435 1.8084 -1.9253
C -0.5788 1.1130 -2.2647
O -1.8055 1.2116 -1.7191
C -0.5265 0.0483 -3.3259
C -0.7522 -1.3631 -2.7611
C 0.3331 -1.7232 -1.7847
S 1.6099 -2.6765 -2.1216
O 0.1097 -1.0972 -0.6310
C 1.1129 -1.1867 0.4017
C 0.6807 -0.2820 1.5107
C 0.1883 -0.8010 2.7034
C -0.2277 0.0417 3.7289
C -0.1496 1.4138 3.5434
Cl -0.6642 2.4735 4.8114
C 0.3388 1.9553 2.3594
C 0.7542 1.1020 1.3470
H -1.7448 1.8744 -1.0198
H -1.3071 0.2578 -4.0567
H 0.4429 0.1094 -3.8135
H -1.7148 -1.4032 -2.2517
H -0.7423 -2.0787 -3.5770
H 2.0669 -0.8857 -0.0303
H 1.1930 -2.2244 0.7222
H 0.1265 -1.8727 2.8378
H -0.6086 -0.3558 4.6575
H 0.3968 3.0272 2.2417
H 1.1248 1.5139 0.4173

Rotational constants (GHz): 0.773, 0.212, 0.179

CC1NCCCCN1, C6H14N2

22
CC1NCCCCN1
C -0.3921 -0.2170 -2.5938
C -0.3170 -0.2129 -1.0784
N 0.5757 -1.2778 -0.6517
C 0.5838 -1.5482 0.7795
C 0.7723 -0.3626 1.7312
C -0.4267 0.5834 1.7390
C -0.4336 1.6156 0.6128
N 0.1391 1.1028 -0.6280
H -1.1170 0.5146 -2.9506
H 0.5849 0.0336 -3.0109
H -0.6756 -1.2025 -2.9525
H -1.3072 -0.4495 -0.6687
H 1.5096 -1.0076 -0.9396
H -0.3629 -2.0367 1.0296
H 1.3688 -2.2839 0.9583
H 1.6867 0.1799 1.4820
H 0.9033 -0.7723 2.7357
H -1.3372 -0.0195 1.6936
H -0.4741 1.1262 2.6842
H 0.1693 2.4757 0.9091
H -1.4633 1.9745 0.4823
H 0.0132 1.7840 -1.3631

Rotational constants (GHz): 2.977, 1.878, 1.282

NS(=O)(=O)[C@@H]1C[C@@]2(/N=N/c3ccccc3)CCC[C@@H]2N1, C13H18N4O2S

38
NS(=O)(=O)[C@@H]1C[C@@]2(/N=N/c3ccccc3)CCC[C@@H]2N1
N 1.2213 -1.2361 -2.2520
S 0.7733 -0.1020 -3.3316
O 1.9447 0.6332 -3.6834
O -0.0268 -0.7586 -4.3156
C -0.3313 1.0282 -2.4922
C 0.3017 1.8464 -1.3289
C -0.6064 1.5115 -0.1529
N -0.2080 0.3143 0.6187
N 0.9926 0.0098 0.5382
C 1.3656 -1.1311 1.3181
C 0.4549 -1.9532 1.9835
C 0.9256 -3.0516 2.6859
C 2.2920 -3.3310 2.7288
C 3.1926 -2.5091 2.0633
C 2.7277 -1.4082 1.3519
C -1.1081 2.4884 0.9090
C -2.4673 1.8571 1.3467
C -2.8705 0.8160 0.2554
C -1.9134 1.1797 -0.8602
N -1.4550 0.2806 -1.9084
H 0.4166 -1.7323 -1.8901
H 1.7836 -0.8441 -1.5070
H -0.6415 1.6990 -3.3004
H 0.2494 2.9074 -1.5625
H 1.3425 1.5904 -1.1569
H -0.5991 -1.7242 1.9361
H 0.2281 -3.6981 3.1997
H 2.6484 -4.1920 3.2760
H 4.2507 -2.7250 2.0924
H 3.4066 -0.7533 0.8229
H -0.4158 2.6039 1.7403
H -1.2569 3.4664 0.4517
H -2.3662 1.3681 2.3124
H -3.2269 2.6292 1.4527
H -3.9143 0.9113 -0.0362
H -2.6947 -0.1996 0.5999
H -2.2646 2.1319 -1.2920
H -2.1512 0.0766 -2.6131

Rotational constants (GHz): 0.402, 0.262, 0.185

C#C/C=C/[S@@](C)=O, C5H6OS

13
C#C/C=C/[S@@](C)=O
C 2.2025 1.1277 2.5843
C 1.4279 1.0539 1.6611
C 0.4982 0.9895 0.5865
C 0.5285 0.0369 -0.3506
S -0.6486 0.1123 -1.6742
C -1.4503 -1.4534 -1.2945
O -1.6121 1.1836 -1.3409
H 2.8857 1.1898 3.3942
H -0.2782 1.7442 0.5224
H 1.2733 -0.7469 -0.3935
H -2.2391 -1.5866 -2.0304
H -1.8647 -1.3910 -0.2911
H -0.7232 -2.2600 -1.3732

Rotational constants (GHz): 6.152, 1.059, 0.970